Conformers of COCN(C=O)C[C@H]1CO1 (computed, gas phase, atoms numbered as in the SMILES, hydrogens last, from a machine-learned potential, ±0.4 kJ/mol)

{"conformer": "1", "shape": "C1-O2-C3-N4 -70°; O2-C3-N4-C5 107°; C3-N4-C5-O6 -176°; C3-N4-C7-C8 89°; N4-C7-C8-C9 93°", "delta_e_kj_per_mol": 0.00}
{"conformer": "2", "shape": "C1-O2-C3-N4 68°; O2-C3-N4-C5 -103°; C3-N4-C5-O6 -3°; C3-N4-C7-C8 -81°; N4-C7-C8-C9 -140°", "delta_e_kj_per_mol": 1.40}
{"conformer": "3", "shape": "C1-O2-C3-N4 173°; O2-C3-N4-C5 96°; C3-N4-C5-O6 -177°; C3-N4-C7-C8 -91°; N4-C7-C8-C9 -27°", "delta_e_kj_per_mol": 1.63}
{"conformer": "4", "shape": "C1-O2-C3-N4 -173°; O2-C3-N4-C5 -99°; C3-N4-C5-O6 178°; C3-N4-C7-C8 87°; N4-C7-C8-C9 -144°", "delta_e_kj_per_mol": 2.66}
{"conformer": "5", "shape": "C1-O2-C3-N4 72°; O2-C3-N4-C5 -103°; C3-N4-C5-O6 2°; C3-N4-C7-C8 -73°; N4-C7-C8-C9 97°", "delta_e_kj_per_mol": 4.70}